## Conformers, calculated (gas phase, atoms numbered as in the SMILES, hydrogens last, from a machine-learned potential, ±0.1 kcal/mol)

### CN[C@H](O)Cc1nncc(NN)c1C(=O)O[C@@H]1CCCNC1

conformer: shape | ΔE (kcal/mol)
1: C1-N2-C3-O4 -60°; N2-C3-O4-H28 -148°; N2-C3-C5-C6 -170°; C3-C5-C6-N7 -78°; C9-C10-N11-N12 -7°; O16 on C17 equatorial; hydrogen bond O4-H···N7 2.08 Å; hydrogen bond N11-H···O15 1.95 Å | 0.00
2: C1-N2-C3-O4 -166°; N2-C3-O4-H28 47°; N2-C3-C5-C6 -173°; C3-C5-C6-N7 93°; C9-C10-N11-N12 -12°; O16 on C17 equatorial; hydrogen bond N11-H···O15 1.94 Å | 3.25
3: C1-N2-C3-O4 -59°; N2-C3-O4-H28 72°; N2-C3-C5-C6 -48°; C3-C5-C6-N7 109°; C9-C10-N11-N12 -15°; O16 on C17 equatorial | 5.83
4: C1-N2-C3-O4 -153°; N2-C3-O4-H28 -178°; N2-C3-C5-C6 -174°; C3-C5-C6-N7 -23°; C9-C10-N11-N12 12°; O16 on C17 equatorial; hydrogen bond O4-H···N7 1.98 Å | 5.86
5: C1-N2-C3-O4 -170°; N2-C3-O4-H28 -160°; N2-C3-C5-C6 65°; C3-C5-C6-N7 -78°; C9-C10-N11-N12 -12°; O16 on C17 equatorial; hydrogen bond O4-H···O15 1.93 Å | 6.54

### CN[C@H](O)Cn1nnnc1[C@@H](SC)Sc1nn[nH]n1

1: C1-N2-C3-O4 -169°; N2-C3-O4-H25 39°; N2-C3-C5-N6 57°; C3-C5-N6-N7 -88°; N9-C10-C11-S12 -105° | 0.00
2: C1-N2-C3-O4 -65°; N2-C3-O4-H25 -178°; N2-C3-C5-N6 -170°; C3-C5-N6-N7 -37°; N9-C10-C11-S12 -104°; hydrogen bond O4-H···N7 2.06 Å | 1.92
3: C1-N2-C3-O4 -83°; N2-C3-O4-H25 -27°; N2-C3-C5-N6 51°; C3-C5-N6-N7 -92°; N9-C10-C11-S12 -78° | 2.70
4: C1-N2-C3-O4 -170°; N2-C3-O4-H25 41°; N2-C3-C5-N6 55°; C3-C5-N6-N7 -90°; N9-C10-C11-S12 -104° | 3.07
5: C1-N2-C3-O4 -73°; N2-C3-O4-H25 67°; N2-C3-C5-N6 -63°; C3-C5-N6-N7 -86°; N9-C10-C11-S12 -73° | 3.28

### CN[C@H](O)ON(C#N)[C@H]1OC[C@](Br)(CCO)CS1

1: C1-N2-C3-O4 180°; N2-C3-O4-H24 177°; N2-C3-O5-N6 179°; C3-O5-N6-C7 -121°; O5-N6-C9-O10 -70° | 0.00
2: C1-N2-C3-O4 -180°; N2-C3-O4-H24 -163°; N2-C3-O5-N6 -151°; C3-O5-N6-C7 118°; O5-N6-C9-O10 67°; hydrogen bond O4-H···O10 1.94 Å | 1.15
3: C1-N2-C3-O4 -63°; N2-C3-O4-H24 -62°; N2-C3-O5-N6 -63°; C3-O5-N6-C7 -99°; O5-N6-C9-O10 169°; N6 on C9 axial; Br13 on C12 equatorial; C14 on C12 axial | 1.38
4: C1-N2-C3-O4 -170°; N2-C3-O4-H24 -51°; N2-C3-O5-N6 -171°; C3-O5-N6-C7 -106°; O5-N6-C9-O10 -175° | 1.69
5: C1-N2-C3-O4 -179°; N2-C3-O4-H24 174°; N2-C3-O5-N6 -174°; C3-O5-N6-C7 -114°; O5-N6-C9-O10 174°; N6 on C9 equatorial; Br13 on C12 axial; C14 on C12 equatorial | 2.83

### CN[C@H](O)ON(C#N)[C@@H]1OC[C@](Br)(CCO)CS1

1: C1-N2-C3-O4 -173°; N2-C3-O4-H24 -44°; N2-C3-O5-N6 -164°; C3-O5-N6-C7 122°; O5-N6-C9-O10 -69°; hydrogen bond O16-H···N8 2.13 Å | 0.00
2: C1-N2-C3-O4 -175°; N2-C3-O4-H24 31°; N2-C3-O5-N6 58°; C3-O5-N6-C7 -120°; O5-N6-C9-O10 -176°; N6 on C9 equatorial; Br13 on C12 equatorial; C14 on C12 axial | 0.49
3: C1-N2-C3-O4 -73°; N2-C3-O4-H24 -39°; N2-C3-O5-N6 -166°; C3-O5-N6-C7 121°; O5-N6-C9-O10 -69°; N6 on C9 equatorial; Br13 on C12 equatorial; C14 on C12 axial | 1.00
4: C1-N2-C3-O4 -78°; N2-C3-O4-H24 -179°; N2-C3-O5-N6 52°; C3-O5-N6-C7 108°; O5-N6-C9-O10 -59°; hydrogen bond O16-H···N8 2.13 Å | 2.09
5: C1-N2-C3-O4 -172°; N2-C3-O4-H24 30°; N2-C3-O5-N6 59°; C3-O5-N6-C7 103°; O5-N6-C9-O10 -47°; N6 on C9 axial; Br13 on C12 axial; C14 on C12 equatorial | 3.14